## Conformers (calculated, isolated molecules, atoms numbered as in the SMILES, hydrogens last, machine-learned potential, ±0.1 kcal/mol)

### CCS[C@@H](N)Nc1nc(O[C@H](CN)NN)ns1

conformer,shape,energy above the lowest (kcal/mol)
1,C1-C2-S3-C4 168°; C2-S3-C4-N5 133°; S3-C4-N5-H24 -168°; S3-C4-N6-C7 69°; C4-N6-C7-N8 16°,0.00
2,C1-C2-S3-C4 92°; C2-S3-C4-N5 175°; S3-C4-N5-H24 -72°; S3-C4-N6-C7 154°; C4-N6-C7-N8 -18°; hydrogen bond N13-H···N16 2.26 Å; hydrogen bond N14-H···N16 2.27 Å,2.82
3,C1-C2-S3-C4 -177°; C2-S3-C4-N5 63°; S3-C4-N5-H24 55°; S3-C4-N6-C7 82°; C4-N6-C7-N8 -164°; hydrogen bond N14-H···N8 2.19 Å,2.93
4,C1-C2-S3-C4 93°; C2-S3-C4-N5 173°; S3-C4-N5-H24 64°; S3-C4-N6-C7 171°; C4-N6-C7-N8 -13°; hydrogen bond N14-H···N8 2.24 Å,2.96
5,C1-C2-S3-C4 -176°; C2-S3-C4-N5 161°; S3-C4-N5-H24 -63°; S3-C4-N6-C7 168°; C4-N6-C7-N8 -154°,2.99

### COCC1=CCC[C@@H]1c1ccc(OC)cc1

conformer,shape,energy above the lowest (kcal/mol)
1,C1-O2-C3-C4 -170°; O2-C3-C4-C5 -121°; C7-C8-C9-C10 -61°; C11-C12-O13-C14 179°,0.00
2,C1-O2-C3-C4 67°; O2-C3-C4-C5 -127°; C7-C8-C9-C10 127°; C11-C12-O13-C14 1°,0.06
3,C1-O2-C3-C4 -176°; O2-C3-C4-C5 -129°; C7-C8-C9-C10 -50°; C11-C12-O13-C14 180°,0.23
4,C1-O2-C3-C4 67°; O2-C3-C4-C5 -128°; C7-C8-C9-C10 -45°; C11-C12-O13-C14 0°,0.29
5,C1-O2-C3-C4 178°; O2-C3-C4-C5 -1°; C7-C8-C9-C10 116°; C11-C12-O13-C14 0°,0.31